Calculated positions (bohr) and forces (hartree/bohr, ±0.00018), a distorted molecule. Atoms in the order of the SMILES, hydrogens last

## Fc1ccc([SiH2]CS)cc1

Energy above the relaxed shape: 0.1689 hartree

atom x y z Fx Fy Fz
F1 -3.440 3.974 5.636 -0.0435 0.0551 0.0581
C2 -2.309 2.707 4.013 -0.0142 -0.1171 -0.0703
C3 -3.643 0.745 2.628 -0.1118 0.0851 0.0337
C4 -2.697 -0.660 0.745 -0.0508 -0.0108 0.0071
C5 -0.174 -0.433 0.732 0.1327 -0.0830 -0.1111
Si6 1.450 -2.898 -1.755 0.0184 0.0169 0.0605
C7 1.682 -1.619 -4.849 -0.0613 0.0789 -0.0371
S8 3.469 1.653 -4.981 -0.0615 -0.0099 0.0508
C9 1.649 1.033 1.927 -0.1482 0.0116 0.0676
C10 0.127 2.339 3.921 0.1818 0.0753 0.0126
H11 -5.825 1.116 2.903 0.0396 -0.0203 -0.0058
H12 -4.025 -1.941 -0.433 0.0345 0.0216 0.0205
H13 4.113 -3.468 -0.919 -0.0075 0.0046 0.0009
H14 0.260 -5.340 -1.730 -0.0146 -0.0116 -0.0022
H15 2.704 -2.648 -6.185 0.0095 -0.0211 -0.0235
H16 -0.540 -1.133 -5.595 0.0645 -0.0160 0.0135
H17 1.635 2.720 -2.952 0.0423 -0.0183 -0.0431
H18 3.556 0.863 2.289 0.0365 -0.0076 -0.0110
H19 1.579 3.706 5.137 -0.0464 -0.0335 -0.0212